## Bonds broken and formed, calculated (gas phase, 298.15 K, bond dissociation enthalpies in kJ/mol, from a machine-learned potential, ±2 kJ/mol)

CC#CC(CBr)C(=O)O + methane, C -> CC#CC(C)CBr + formic acid, O=CO: ΔH 23.4 kJ/mol
  broken: C-C in CC#CC(CBr)C(=O)O 319.6, C-H in methane, C 438.0
  formed: C-C in CC#CC(C)CBr 322.6, C-H in formic acid, O=CO 411.6

CN(CCCl)C(=O)C[Si](C)(C)C + hydrogen, [H][H] -> C[Si](C)(C)CC=O + CNCCCl: ΔH 47.0 kJ/mol
  broken: C-N in CN(CCCl)C(=O)C[Si](C)(C)C 378.5, H-H in hydrogen, [H][H] 435.4
  formed: C-H in C[Si](C)(C)CC=O 370.0, N-H in CNCCCl 396.9

Nc1cc(NO)ns1 + chlorine, ClCl -> Nc1snc(NO)c1Cl + hydrogen chloride, Cl: ΔH -114.3 kJ/mol
  broken: C-H in Nc1cc(NO)ns1 491.6, Cl-Cl in chlorine, ClCl 242.0
  formed: C-Cl in Nc1snc(NO)c1Cl 416.8, H-Cl in hydrogen chloride, Cl 431.1

NC(O)Cc1ccncc1 + hydrogen chloride, Cl -> OC(Cl)Cc1ccncc1 + ammonia, N: ΔH 4.9 kJ/mol
  broken: C-N in NC(O)Cc1ccncc1 375.1, Cl-H in hydrogen chloride, Cl 431.1
  formed: C-Cl in OC(Cl)Cc1ccncc1 352.7, N-H in ammonia, N 448.6